Conformers, calculated (gas phase, atoms numbered as in the SMILES, hydrogens last, from a machine-learned potential, ±0.1 kcal/mol)

C/C(O)=C/C(F)(F)F:

{"conformer": "1", "shape": "C1-C2-O3-H12 180°; C2-C4-C5-F6 1°", "relative_energy_kcal_per_mol": 0.00}
{"conformer": "2", "shape": "C1-C2-O3-H12 1°; C2-C4-C5-F6 -121°", "relative_energy_kcal_per_mol": 4.58}

NS(=O)(=O)c1cc2ccccc2cc1[N+](=O)[O-]:

{"conformer": "1", "shape": "H18-N1-S2-O3 -172°; N1-S2-C5-C6 -109°; C13-C14-N15-O16 -43°; hydrogen bond N1-H···O17 2.09 Å", "relative_energy_kcal_per_mol": 0.00}
{"conformer": "2", "shape": "H18-N1-S2-O3 -25°; N1-S2-C5-C6 107°; C13-C14-N15-O16 -139°; hydrogen bond N1-H···O16 2.21 Å", "relative_energy_kcal_per_mol": 0.76}
{"conformer": "3", "shape": "H18-N1-S2-O3 13°; N1-S2-C5-C6 -134°; C13-C14-N15-O16 -152°", "relative_energy_kcal_per_mol": 2.66}
{"conformer": "4", "shape": "H18-N1-S2-O3 -7°; N1-S2-C5-C6 20°; C13-C14-N15-O16 -41°", "relative_energy_kcal_per_mol": 5.64}

COC(=O)CC(=O)/C=C(\O)C(=O)OC:

{"conformer": "1", "shape": "C1-O2-C3-O4 4°; O2-C3-C5-C6 85°; C3-C5-C6-O7 0°; C5-C6-C8-C9 -179°; C8-C9-O10-H21 0°; hydrogen bond O10-H···O7 1.70 Å", "relative_energy_kcal_per_mol": 0.00}
{"conformer": "2", "shape": "C1-O2-C3-O4 0°; O2-C3-C5-C6 179°; C3-C5-C6-O7 -116°; C5-C6-C8-C9 177°; C8-C9-O10-H21 1°; hydrogen bond O10-H···O7 1.69 Å", "relative_energy_kcal_per_mol": 0.35}
{"conformer": "3", "shape": "C1-O2-C3-O4 0°; O2-C3-C5-C6 165°; C3-C5-C6-O7 -108°; C5-C6-C8-C9 180°; C8-C9-O10-H21 0°; hydrogen bond O10-H···O7 1.69 Å", "relative_energy_kcal_per_mol": 0.39}
{"conformer": "4", "shape": "C1-O2-C3-O4 -2°; O2-C3-C5-C6 -49°; C3-C5-C6-O7 -62°; C5-C6-C8-C9 -180°; C8-C9-O10-H21 0°; hydrogen bond O10-H···O7 1.67 Å", "relative_energy_kcal_per_mol": 0.78}

COC(=O)c1cnc(NC(=O)c2c[nH]cn2)cn1:

{"conformer": "1", "shape": "C1-O2-C3-O4 0°; O2-C3-C5-C6 -180°; N7-C8-N9-C10 -180°; C8-N9-C10-O11 0°; N9-C10-C12-C13 -180°", "relative_energy_kcal_per_mol": 0.00}
{"conformer": "2", "shape": "C1-O2-C3-O4 0°; O2-C3-C5-C6 0°; N7-C8-N9-C10 -180°; C8-N9-C10-O11 0°; N9-C10-C12-C13 -180°", "relative_energy_kcal_per_mol": 1.10}
{"conformer": "3", "shape": "C1-O2-C3-O4 0°; O2-C3-C5-C6 -180°; N7-C8-N9-C10 0°; C8-N9-C10-O11 0°; N9-C10-C12-C13 -180°; hydrogen bond N9-H···N16 2.17 Å", "relative_energy_kcal_per_mol": 6.74}
{"conformer": "4", "shape": "C1-O2-C3-O4 -165°; O2-C3-C5-C6 -152°; N7-C8-N9-C10 180°; C8-N9-C10-O11 -1°; N9-C10-C12-C13 -180°", "relative_energy_kcal_per_mol": 7.47}
{"conformer": "5", "shape": "C1-O2-C3-O4 0°; O2-C3-C5-C6 0°; N7-C8-N9-C10 0°; C8-N9-C10-O11 0°; N9-C10-C12-C13 -180°; hydrogen bond N9-H···N16 2.17 Å", "relative_energy_kcal_per_mol": 7.50}

O=[N+]([O-])c1ccc(/C=C/C=C/c2ccco2)cc1:

{"conformer": "1", "shape": "O1-N2-C4-C5 -180°; C6-C7-C8-C9 -180°; C8-C9-C10-C11 -180°; C10-C11-C12-C13 -180°", "relative_energy_kcal_per_mol": 0.00}
{"conformer": "2", "shape": "O1-N2-C4-C5 0°; C6-C7-C8-C9 -180°; C8-C9-C10-C11 179°; C10-C11-C12-C13 0°", "relative_energy_kcal_per_mol": 1.30}
{"conformer": "3", "shape": "O1-N2-C4-C5 179°; C6-C7-C8-C9 168°; C8-C9-C10-C11 -26°; C10-C11-C12-C13 178°", "relative_energy_kcal_per_mol": 3.40}

O=[N+]([O-])c1ccc(/C=C\C=C/c2ccco2)cc1:

{"conformer": "1", "shape": "O1-N2-C4-C5 179°; C6-C7-C8-C9 -143°; C8-C9-C10-C11 -174°; C10-C11-C12-C13 -178°", "relative_energy_kcal_per_mol": 0.00}
{"conformer": "2", "shape": "O1-N2-C4-C5 -178°; C6-C7-C8-C9 -34°; C8-C9-C10-C11 166°; C10-C11-C12-C13 -22°", "relative_energy_kcal_per_mol": 0.43}
{"conformer": "3", "shape": "O1-N2-C4-C5 0°; C6-C7-C8-C9 -154°; C8-C9-C10-C11 44°; C10-C11-C12-C13 -162°", "relative_energy_kcal_per_mol": 3.46}
{"conformer": "4", "shape": "O1-N2-C4-C5 -2°; C6-C7-C8-C9 -32°; C8-C9-C10-C11 -49°; C10-C11-C12-C13 -16°", "relative_energy_kcal_per_mol": 3.82}